**Calculated bond dissociation enthalpies (gas phase, 298.15 K, ±0.5 kcal/mol)**

**c1ccc(Cc2c[nH]c(C3CC3)n2)cc1**

bond	radicals formed	bond dissociation enthalpy (kcal/mol)
C-H	[c]1[nH]c(C2CC2)nc1Cc1ccccc1 + [H] (hydrogen atom)	120.9
C-C	[c]1nc(Cc2ccccc2)c[nH]1 + [CH]1CC1	119.3
C-H	[c]1ccc(Cc2c[nH]c(C3CC3)n2)cc1 + [H] (hydrogen atom)	112.7
C-H	[c]1ccccc1Cc1c[nH]c(C2CC2)n1 + [H] (hydrogen atom)	112.7
C-H	[c]1cccc(Cc2c[nH]c(C3CC3)n2)c1 + [H] (hydrogen atom)	112.4
C-H	[CH]1CC1c1nc(Cc2ccccc2)c[nH]1 + [H] (hydrogen atom)	108.7
C-H	c1ccc(Cc2c[nH]c([C]3CC3)n2)cc1 + [H] (hydrogen atom)	99.6
C-C	[CH2]c1ccccc1 (benzyl radical) + [c]1c[nH]c(C2CC2)n1	97.4
C-C	[c]1ccccc1 (phenyl radical) + [CH2]c1c[nH]c(C2CC2)n1	91.9
N-H	C1=C(Cc2ccccc2)N=C(C2CC2)[N]1 + [H] (hydrogen atom)	88.9
C-H	[CH](c1ccccc1)c1c[nH]c(C2CC2)n1 + [H] (hydrogen atom)	80.9

**c1ccc(Cc2nc(C3CC3)c[nH]2)cc1**

bond	radicals formed	bond dissociation enthalpy (kcal/mol)
C-H	[c]1[nH]c(Cc2ccccc2)nc1C1CC1 + [H] (hydrogen atom)	120.4
C-C	[c]1c[nH]c(Cc2ccccc2)n1 + [CH]1CC1	119.2
C-H	[c]1ccc(Cc2nc(C3CC3)c[nH]2)cc1 + [H] (hydrogen atom)	112.9
C-H	[c]1ccccc1Cc1nc(C2CC2)c[nH]1 + [H] (hydrogen atom)	112.7
C-H	[c]1cccc(Cc2nc(C3CC3)c[nH]2)c1 + [H] (hydrogen atom)	112.6
C-H	[CH]1CC1c1c[nH]c(Cc2ccccc2)n1 + [H] (hydrogen atom)	108.6
C-H	c1ccc(Cc2nc([C]3CC3)c[nH]2)cc1 + [H] (hydrogen atom)	100.7
C-C	[CH2]c1ccccc1 (benzyl radical) + [c]1nc(C2CC2)c[nH]1	97.8
C-C	[c]1ccccc1 (phenyl radical) + [CH2]c1nc(C2CC2)c[nH]1	90.7
N-H	C1=C(C2CC2)N=C(Cc2ccccc2)[N]1 + [H] (hydrogen atom)	89.7
C-H	[CH](c1ccccc1)c1nc(C2CC2)c[nH]1 + [H] (hydrogen atom)	80.1

**c1nc(C2CC2)c[nH]1**

bond	radicals formed	bond dissociation enthalpy (kcal/mol)
C-H	[c]1[nH]cnc1C1CC1 + [H] (hydrogen atom)	120.0
C-C	[c]1c[nH]cn1 + [CH]1CC1	117.3
C-H	[c]1nc(C2CC2)c[nH]1 + [H] (hydrogen atom)	114.7
C-H	[CH]1CC1c1c[nH]cn1 + [H] (hydrogen atom)	108.1
C-H	c1nc([C]2CC2)c[nH]1 + [H] (hydrogen atom)	99.2
N-H	C1=NC(C2CC2)=C[N]1 + [H] (hydrogen atom)	89.1

**Brc1cccc(Br)n1**

bond	radicals formed	bond dissociation enthalpy (kcal/mol)
C-H	Brc1[c]ccc(Br)n1 + [H] (hydrogen atom)	115.2
C-H	Brc1c[c]cc(Br)n1 + [H] (hydrogen atom)	112.7
C-Br	[Br] (bromine atom) + Brc1ccc[c]n1	77.7

**C#Cc1cccc(Br)n1**

bond	radicals formed	bond dissociation enthalpy (kcal/mol)
C-H	[C]#Cc1cccc(Br)n1 + [H] (hydrogen atom)	133.9
C-C	[C]#C + Brc1ccc[c]n1	133.7
C-H	C#Cc1[c]ccc(Br)n1 + [H] (hydrogen atom)	114.8
C-H	C#Cc1cc[c]c(Br)n1 + [H] (hydrogen atom)	114.7
C-H	C#Cc1c[c]cc(Br)n1 + [H] (hydrogen atom)	112.7
C-Br	C#Cc1ccc[c]n1 + [Br] (bromine atom)	77.2

**C#Cc1cccc(C#C)n1**

bond	radicals formed	bond dissociation enthalpy (kcal/mol)
C-H	[C]#Cc1cccc(C#C)n1 + [H] (hydrogen atom)	133.7
C-C	[C]#C + C#Cc1ccc[c]n1	132.8
C-H	C#Cc1[c]ccc(C#C)n1 + [H] (hydrogen atom)	114.3
C-H	C#Cc1c[c]cc(C#C)n1 + [H] (hydrogen atom)	112.7

**C#Cc1cccc(C#N)n1**

bond	radicals formed	bond dissociation enthalpy (kcal/mol)
C-H	[C]#Cc1cccc(C#N)n1 + [H] (hydrogen atom)	134.0
C-C	[C]#C + N#Cc1ccc[c]n1	133.3
C-C	C#Cc1ccc[c]n1 + [C]#N	125.4
C-H	C#Cc1cc[c]c(C#N)n1 + [H] (hydrogen atom)	115.1
C-H	C#Cc1[c]ccc(C#N)n1 + [H] (hydrogen atom)	114.6
C-H	C#Cc1c[c]cc(C#N)n1 + [H] (hydrogen atom)	113.2

**C#Cc1cccc(C(=O)OC)n1**

bond	radicals formed	bond dissociation enthalpy (kcal/mol)
C-H	[C]#Cc1cccc(C(=O)OC)n1 + [H] (hydrogen atom)	133.7
C-C	[C]#C + COC(=O)c1ccc[c]n1	133.0
C-H	C#Cc1cc[c]c(C(=O)OC)n1 + [H] (hydrogen atom)	115.3
C-H	C#Cc1[c]ccc(C(=O)OC)n1 + [H] (hydrogen atom)	114.2
C-H	C#Cc1c[c]cc(C(=O)OC)n1 + [H] (hydrogen atom)	112.7
C-O	C#Cc1cccc([C]=O)n1 + C[O] (methoxy radical)	100.8
C-C	C#Cc1ccc[c]n1 + CO[C]=O	100.0
C-H	C#Cc1cccc(C(=O)O[CH2])n1 + [H] (hydrogen atom)	99.2
C-O	C#Cc1cccc(C([O])=O)n1 + [CH3] (methyl radical)	87.9